# Calculated enthalpies of homolysis of NC(Br)C(=O)OCBr (gas phase, 298.15 K, ±1.9 kJ/mol)

bond: radicals formed | enthalpy of homolysis (kJ/mol)
C-Br: N[CH]C(=O)OCBr + [Br] | 215.8
C-Br: [CH2]OC(=O)C(N)Br + [Br] | 283.6
C-N: [NH2] + O=C([CH]Br)OCBr | 355.0
C-H: N[C](Br)C(=O)OCBr + [H] | 355.5
C-C: N[CH]Br + O=[C]OCBr | 373.0
C-O: NC(Br)C([O])=O + [CH2]Br | 373.8
C-O: NC(Br)[C]=O + [O]CBr | 407.2
C-H: NC(Br)C(=O)O[CH]Br + [H] | 417.7
N-H: [NH]C(Br)C(=O)OCBr + [H] | 439.1